# Conformers, calculated (isolated molecules, atoms numbered as in the SMILES, hydrogens last, ±0.4 kJ/mol)

## CC(=O)N[C@@H]1C=C[C@H](CC#N)C=C1

conformer	shape	energy above the lowest (kJ/mol)
1	C1-C2-N4-C5 179°; C2-N4-C5-C6 -118°; C7-C8-C9-C10 -62°; hydrogen bond N4-H···N11 2.27 Å	0.0
2	C1-C2-N4-C5 -171°; C2-N4-C5-C6 -147°; C7-C8-C9-C10 -61°; hydrogen bond N4-H···N11 2.30 Å	0.5
3	C1-C2-N4-C5 175°; C2-N4-C5-C6 -84°; C7-C8-C9-C10 176°	12.5
4	C1-C2-N4-C5 173°; C2-N4-C5-C6 -92°; C7-C8-C9-C10 60°	13.2
5	C1-C2-N4-C5 178°; C2-N4-C5-C6 65°; C7-C8-C9-C10 61°	16.4

## CC/C(=N/CC(C)=O)OC

conformer	shape	energy above the lowest (kJ/mol)
1	C1-C2-C3-N4 -2°; C3-N4-C5-C6 -180°; N4-C5-C6-C7 -19°; C2-C3-O9-C10 -2°	0.0
2	C1-C2-C3-N4 -3°; C3-N4-C5-C6 68°; N4-C5-C6-C7 176°; C2-C3-O9-C10 28°	0.1
3	C1-C2-C3-N4 -112°; C3-N4-C5-C6 68°; N4-C5-C6-C7 174°; C2-C3-O9-C10 42°	2.0
4	C1-C2-C3-N4 -97°; C3-N4-C5-C6 177°; N4-C5-C6-C7 -17°; C2-C3-O9-C10 19°	4.5
5	C1-C2-C3-N4 -95°; C3-N4-C5-C6 -77°; N4-C5-C6-C7 -170°; C2-C3-O9-C10 15°	5.0

## CC/C(=N\CC(C)=O)OC

conformer	shape	energy above the lowest (kJ/mol)
1	C1-C2-C3-N4 -120°; C3-N4-C5-C6 76°; N4-C5-C6-C7 161°; C2-C3-O9-C10 -179°	0.0
2	C1-C2-C3-N4 79°; C3-N4-C5-C6 -111°; N4-C5-C6-C7 -44°; C2-C3-O9-C10 177°	1.2
3	C1-C2-C3-N4 -95°; C3-N4-C5-C6 171°; N4-C5-C6-C7 -13°; C2-C3-O9-C10 -177°	2.3
4	C1-C2-C3-N4 92°; C3-N4-C5-C6 90°; N4-C5-C6-C7 62°; C2-C3-O9-C10 177°	2.4
5	C1-C2-C3-N4 -106°; C3-N4-C5-C6 80°; N4-C5-C6-C7 54°; C2-C3-O9-C10 -178°	2.8